Reaction energies (computed, isolated molecules, 298.15 K, machine-learned potential, ±3 kJ/mol)

reaction: type | ΔH (kJ/mol)
COc1cnc(SC)cn1 + chlorine, ClCl ⇌ COc1cnc(SCCl)cn1 + hydrogen chloride, Cl: chlorination of a saturated carbon | -110.6
COc1cnc(SC)cn1 + nitric acid, O[N+](=O)[O-] ⇌ COc1cnc(SC)c([N+](=O)[O-])n1 + water, O: nitration of the aromatic ring with nitric acid | -109.4
COc1cnc(SC)cn1 + chlorine, ClCl ⇌ COc1cnc(SC)c(Cl)n1 + hydrogen chloride, Cl: chlorination of the aromatic ring | -127.4
COc1cnc(SC)cn1 + hydrogen peroxide, OO ⇌ COc1cnc(S(C)=O)cn1 + water, O: oxidation of the sulfur atom with hydrogen peroxide | -207.1
CS(=O)(=O)c1cnc(C(=O)O)cn1 + chlorine, ClCl ⇌ CS(=O)(=O)c1cnc(C(=O)O)c(Cl)n1 + hydrogen chloride, Cl: chlorination of the aromatic ring | -100.7
CS(=O)(=O)c1cnc(C(=O)O)cn1 + chlorine, ClCl ⇌ CS(=O)(=O)c1ncc(C(=O)O)nc1Cl + hydrogen chloride, Cl: chlorination of the aromatic ring | -106.6
CS(=O)(=O)c1cnc(C(=O)O)cn1 + methane, C ⇌ Cc1cnc(S(C)(=O)=O)cn1 + formic acid, O=CO: exchange of groups with methane | 18.8
CS(=O)(=O)c1cnc(C(=O)O)cn1 + chlorine, ClCl ⇌ O=C(O)c1cnc(S(=O)(=O)CCl)cn1 + hydrogen chloride, Cl: chlorination of a saturated carbon | -94.8
CS(=O)(=O)c1cnc(C(F)(F)F)cn1 + nitric acid, O[N+](=O)[O-] ⇌ CS(=O)(=O)c1ncc(C(F)(F)F)nc1[N+](=O)[O-] + water, O: nitration of the aromatic ring with nitric acid | -73.3
CS(=O)(=O)c1cnc(C(F)(F)F)cn1 + methane, C ⇌ Cc1cnc(S(C)(=O)=O)cn1 + fluoroform, FC(F)F: exchange of groups with methane | -6.2
CS(=O)(=O)c1cnc(C(F)(F)F)cn1 + chlorine, ClCl ⇌ CS(=O)(=O)c1cnc(C(F)(F)F)c(Cl)n1 + hydrogen chloride, Cl: chlorination of the aromatic ring | -107.7
CS(=O)(=O)c1cnc(C(F)(F)F)cn1 + chlorine, ClCl ⇌ O=S(=O)(CCl)c1cnc(C(F)(F)F)cn1 + hydrogen chloride, Cl: chlorination of a saturated carbon | -94.9